Enthalpies of isomers, computed (isolated molecules, 298.15 K, from a machine-learned potential, ±0.5 kcal/mol):

**C13H18F3N3O5**

isomer,relative enthalpy (kcal/mol)
CCO[C@]1(OC(F)(F)F)C[C@@H](N[C@@H](OC)c2cncnc2O)CO1,0.0
CCO[C@]1(OC(F)(F)F)C[C@H](N[C@@H](OC)c2cncnc2O)CO1,0.9
CCO[C@]1(OC(F)(F)F)C[C@H](N[C@H](OC)c2cncnc2O)CO1,0.0
CCO[C@]1(OC(F)(F)F)C[C@@H](N[C@H](OC)c2cncnc2O)CO1,1.9

**C10H8N2O**

isomer,relative enthalpy (kcal/mol)
c1ncc2c3c(ccc2n1)OCC3,5.6
O=Cc1c[nH]c(-c2ccccc2)n1,0.0
C#CCC(=O)/N=C/c1ccncc1,54.8
COc1c[nH]c2cc(C#N)ccc12,15.5
C=Cc1ccc2nc(C=O)[nH]c2c1,7.4
N#Cc1ccc([C@H]2CNC2=O)cc1,12.7
CC(=O)c1ccc2nccnc2c1,0.9
O/N=C/c1ccc2ccncc2c1,32.9